**Electron affinities of radicals (computed, gas phase, 298.15 K, machine-learned potential, ±0.03 eV)**

radical: anion, electron affinity (eV)
- C[Si](C)([CH]C(N)=O)NCc1nn[nH]n1: C[Si](C)([CH-]C(N)=O)NCc1nn[nH]n1, 2.159
- C[Si](C)(CC([NH])=O)NCc1nn[nH]n1: C[Si](C)(CC([NH-])=O)NCc1nn[nH]n1, 2.837
- C[Si](C)(CC(N)=O)[N]Cc1nn[nH]n1: C[Si](C)(CC(N)=O)[N-]Cc1nn[nH]n1, 2.581
- C[Si](C)(CC(N)=O)NCC1=N[N]N=N1: C[Si](C)(CC(N)=O)NCc1nn[n-]n1, 4.492
- C[Si](C)(CC=N[O])c1ncncn1: C[Si](C)(CC=N[O-])c1ncncn1, 1.712
- C[Si](C)(CCC(O)C(F)(F)F)c1ccccc1[N]CS(C)(=O)=O: C[Si](C)(CCC(O)C(F)(F)F)c1ccccc1[N-]CS(C)(=O)=O, 2.923
- C[Si](C)(CCC(O)C(F)(F)F)c1ccccc1N[CH]S(C)(=O)=O: C[Si](C)(CCC(O)C(F)(F)F)c1ccccc1N[CH-]S(C)(=O)=O, 2.256
- [CH2]S(=O)(=O)CNc1ccccc1[Si](C)(C)CCC(O)C(F)(F)F: [CH2-]S(=O)(=O)CNc1ccccc1[Si](C)(C)CCC(O)C(F)(F)F, 3.172
- C[Si](C)([CH]S(=O)(=O)NC12CCCSC1CC2)CCc1nnno1: C[Si](C)([CH-]S(=O)(=O)NC12CCCSC1CC2)CCc1nnno1, 2.830
- C[Si](C)(CCc1nnno1)CS(=O)(=O)[N]C12CCCSC1CC2: C[Si](C)(CCc1nnno1)CS(=O)(=O)[N-]C12CCCSC1CC2, 3.559
- C[Si](C)(C[N]O)C1CC1: C[Si](C)(C[N-]O)C1CC1, 0.471
- C[Si](C)(C[N]O)n1cc2c(n1)CCCN2: C[Si](C)(C[N-]O)n1cc2c(n1)CCCN2, 0.708
- C[Si](C)(CNO)n1cc2c(n1)CCC[N]2: C[Si](C)(CNO)n1cc2c(n1)CCC[N-]2, 1.246
- C[Si](C)(C[N]S(=O)(=O)c1ccccc1)c1cncs1: C[Si](C)(C[N-]S(=O)(=O)c1ccccc1)c1cncs1, 3.218
- C[Si](C)(C[O])C1CCC(NS(=O)(=O)c2cc(Br)[nH]n2)CN1: C[Si](C)(C[O-])C1CCC(NS(=O)(=O)c2cc(Br)[nH]n2)CN1, 2.874
- C[Si](C)(CO)C1CCC([N]S(=O)(=O)c2cc(Br)[nH]n2)CN1: C[Si](C)(CO)C1CCC([N-]S(=O)(=O)c2cc(Br)[nH]n2)CN1, 3.407
- C[Si](C)(CO)C1CCC(NS(=O)(=O)C2=N[N]C(Br)=C2)CN1: C[Si](C)(CO)C1CCC(NS(=O)(=O)c2cc(Br)[n-]n2)CN1, 4.041
- C[Si](C)(CO)C1CCC(NS(=O)(=O)c2cc(Br)[nH]n2)C[N]1: C[Si](C)(CO)C1CCC(NS(=O)(=O)c2cc(Br)[nH]n2)C[N-]1, 1.820
- C[Si](C)(C[O])C1CCCC(N)CCN1: C[Si](C)(C[O-])C1CCCC(N)CCN1, 1.964
- C[Si](C)(CO)C1CCCC([NH])CCN1: C[Si](C)(CO)C1CCCC([NH-])CCN1, 1.446
- C[Si](C)(CO)C1CCCC(N)CC[N]1: C[Si](C)(CO)C1CCCC(N)CC[N-]1, 1.464